Proton affinities of CS(=O)C1C2CCCC21, computed (isolated molecules, 298.15 K, ±2 kJ/mol)

ion formed: atom, proton affinity (kJ/mol)
- CS(=[OH+])C1C2CCCC21: O, 914.0